Conformers, calculated (gas phase, atoms numbered as in the SMILES, hydrogens last, ±0.1 kcal/mol):

CN(C)[C@@H]1CC[C@H]1c1ccc(C(F)(F)F)cc1

conformer	shape	relative energy (kcal/mol)
1	C1-N2-C4-C5 173°; C6-C7-C8-C9 53°; C10-C11-C12-F13 61°	0.00
2	C1-N2-C4-C5 -66°; C6-C7-C8-C9 -125°; C10-C11-C12-F13 151°	0.00
3	C1-N2-C4-C5 -72°; C6-C7-C8-C9 146°; C10-C11-C12-F13 118°	1.60
4	C1-N2-C4-C5 -173°; C6-C7-C8-C9 49°; C10-C11-C12-F13 -156°	1.67
5	C1-N2-C4-C5 -80°; C6-C7-C8-C9 46°; C10-C11-C12-F13 96°	2.45

CN(C)[C@@H]1CC[C@H]1c1ccc([N+](=O)[O-])cc1

conformer	shape	relative energy (kcal/mol)
1	C1-N2-C4-C5 -66°; C6-C7-C8-C9 -126°; C10-C11-N12-O13 -1°	0.00
2	C1-N2-C4-C5 48°; C6-C7-C8-C9 147°; C10-C11-N12-O13 179°	1.38
3	C1-N2-C4-C5 -174°; C6-C7-C8-C9 -133°; C10-C11-N12-O13 180°	1.62
4	C1-N2-C4-C5 44°; C6-C7-C8-C9 40°; C10-C11-N12-O13 180°	2.37

COC(=O)[C@@H]1CC[C@@H]1C

conformer	shape	relative energy (kcal/mol)
1	C1-O2-C3-O4 2°; O2-C3-C5-C6 -169°	0.00
2	C1-O2-C3-O4 1°; O2-C3-C5-C6 -178°	0.19
3	C1-O2-C3-O4 -1°; O2-C3-C5-C6 22°	1.15
4	C1-O2-C3-O4 0°; O2-C3-C5-C6 6°	1.26
5	C1-O2-C3-O4 1°; O2-C3-C5-C6 -19°	1.29

COC(=O)[C@@H]1CC[C@@H]1C(=O)O

conformer	shape	relative energy (kcal/mol)
1	C1-O2-C3-O4 6°; O2-C3-C5-C6 176°; C7-C8-C9-O10 -30°; C8-C9-O11-H21 178°	0.00
2	C1-O2-C3-O4 5°; O2-C3-C5-C6 155°; C7-C8-C9-O10 -73°; C8-C9-O11-H21 -176°	0.06
3	C1-O2-C3-O4 3°; O2-C3-C5-C6 -156°; C7-C8-C9-O10 5°; C8-C9-O11-H21 177°	0.32
4	C1-O2-C3-O4 -2°; O2-C3-C5-C6 60°; C7-C8-C9-O10 25°; C8-C9-O11-H21 -179°	0.74
5	C1-O2-C3-O4 -5°; O2-C3-C5-C6 7°; C7-C8-C9-O10 -27°; C8-C9-O11-H21 176°	1.07

COC(=O)[C@@H]1CC[C@H]1C(=O)O

conformer	shape	relative energy (kcal/mol)
1	C1-O2-C3-O4 0°; O2-C3-C5-C6 -90°; C7-C8-C9-O10 101°; C8-C9-O11-H21 178°	0.00
2	C1-O2-C3-O4 1°; O2-C3-C5-C6 -40°; C7-C8-C9-O10 -14°; C8-C9-O11-H21 -2°; hydrogen bond O11-H···O4 1.92 Å	0.03
3	C1-O2-C3-O4 0°; O2-C3-C5-C6 -114°; C7-C8-C9-O10 -5°; C8-C9-O11-H21 -179°	0.28
4	C1-O2-C3-O4 -1°; O2-C3-C5-C6 162°; C7-C8-C9-O10 72°; C8-C9-O11-H21 177°	0.43

COC(=O)[C@@H]1CC[C@H]1C(=O)OC

conformer	shape	relative energy (kcal/mol)
1	C1-O2-C3-O4 0°; O2-C3-C5-C6 -85°; C7-C8-C9-O10 96°; C8-C9-O11-C12 178°	0.00
2	C1-O2-C3-O4 0°; O2-C3-C5-C6 172°; C7-C8-C9-O10 60°; C8-C9-O11-C12 179°	0.22
3	C1-O2-C3-O4 0°; O2-C3-C5-C6 -114°; C7-C8-C9-O10 -12°; C8-C9-O11-C12 -179°	0.23
4	C1-O2-C3-O4 0°; O2-C3-C5-C6 -121°; C7-C8-C9-O10 59°; C8-C9-O11-C12 179°	0.39